Computed proton affinities of CCC1CCC(=O)C(c2ccccc2)C1 (isolated molecules, 298.15 K, ±3 kJ/mol):

ion formed: atom; proton affinity (kJ/mol)
CCC1CCC(=[OH+])C(c2ccccc2)C1: O; 881.1